# Effects of one substituent, computed (isolated molecules, 298.15 K, ±2 kJ/mol)

## Bond dissociation enthalpy

| substituent | molecule | product | bond dissociation enthalpy (kJ/mol) |
| --- | --- | --- | --- |
| formyl | CC(=O)OCOC(=O)NCC=O | CC(=O)O[CH]OC(=O)NCC=O + [H] | 419 |
| methyl | CCNC(=O)OCOC(C)=O | CCNC(=O)O[CH]OC(C)=O + [H] | 421 |
| carboxy | CC(=O)OCOC(=O)NCC(=O)O | CC(=O)O[CH]OC(=O)NCC(=O)O + [H] | 424 |
| methylthio | CSCNC(=O)OCOC(C)=O | CSCNC(=O)O[CH]OC(C)=O + [H] | 424 |
| ethynyl | C#CCNC(=O)OCOC(C)=O | C#CCNC(=O)O[CH]OC(C)=O + [H] | 424 |
| cyclopropyl | CC(=O)OCOC(=O)NCC1CC1 | CC(=O)O[CH]OC(=O)NCC1CC1 + [H] | 424 |
| dimethylamino | CC(=O)OCOC(=O)NCN(C)C | CC(=O)O[CH]OC(=O)NCN(C)C + [H] | 426 |
| cyano | CC(=O)OCOC(=O)NCC#N | CC(=O)O[CH]OC(=O)NCC#N + [H] | 426 |
| amino | CC(=O)OCOC(=O)NCN | CC(=O)O[CH]OC(=O)NCN + [H] | 428 |
| methoxycarbonyl | COC(=O)CNC(=O)OCOC(C)=O | COC(=O)CNC(=O)O[CH]OC(C)=O + [H] | 428 |
| hydroxy | CC(=O)OCOC(=O)NCO | CC(=O)O[CH]OC(=O)NCO + [H] | 430 |
| fluoro | CC(=O)OCOC(=O)NCF | CC(=O)O[CH]OC(=O)NCF + [H] | 435 |

## Hydrogenation of the C=C bond with [H][H]

| substituent | molecule | product | reaction enthalpy (kJ/mol) |
| --- | --- | --- | --- |
| methylsulfonyl | CS(=O)(=O)C1=CC1C=O | CS(=O)(=O)C1CC1C=O | -252 |
| carboxy | O=CC1C=C1C(=O)O | O=CC1CC1C(=O)O | -244 |
| H | O=CC1C=C1 | O=CC1CC1 | -224 |
| isopropyl | CC(C)C1=CC1C=O | CC(C)C1CC1C=O | -210 |
| methyl | CC1=CC1C=O | CC1CC1C=O | -209 |
| 2-thienyl | O=CC1C=C1c1cccs1 | O=CC1CC1c1cccs1 | -194 |

## Oxime formation with NO

| substituent | molecule | product | reaction enthalpy (kJ/mol) |
| --- | --- | --- | --- |
| carbamoyl | NC(=O)CC(=O)CC(=O)O | NC(=O)CC(CC(=O)O)=NO + O | -54 |
| fluoro | O=C(O)CC(=O)CF | O=C(O)CC(CF)=NO + O | -52 |
| methylthio | CSCC(=O)CC(=O)O | CSCC(CC(=O)O)=NO + O | -51 |
| mercapto | O=C(O)CC(=O)CS | O=C(O)CC(CS)=NO + O | -51 |
| vinyl | C=CCC(=O)CC(=O)O | C=CCC(CC(=O)O)=NO + O | -50 |
| 2-thienyl | O=C(O)CC(=O)Cc1cccs1 | O=C(O)CC(Cc1cccs1)=NO + O | -50 |
| hydroxy | O=C(O)CC(=O)CO | O=C(O)CC(CO)=NO + O | -50 |
| amino | NCC(=O)CC(=O)O | NCC(CC(=O)O)=NO + O | -50 |
| methoxycarbonyl | COC(=O)CC(=O)CC(=O)O | COC(=O)CC(CC(=O)O)=NO + O | -49 |
| methoxy | COCC(=O)CC(=O)O | COCC(CC(=O)O)=NO + O | -48 |
| tert-butyl | CC(C)(C)CC(=O)CC(=O)O | CC(C)(C)CC(CC(=O)O)=NO + O | -47 |
| hydroxymethyl | O=C(O)CC(=O)CCO | O=C(O)CC(CCO)=NO + O | -43 |